# Conformers (calculated, isolated molecules, atoms numbered as in the SMILES, hydrogens last, machine-learned potential, ±0.1 kcal/mol)

## CC[C@H](C)CCSC

| conformer | shape | relative energy (kcal/mol) |
| --- | --- | --- |
| 1 | C1-C2-C3-C4 -173°; C2-C3-C5-C6 -179°; C3-C5-C6-S7 56°; C5-C6-S7-C8 61° | 0.00 |
| 2 | C1-C2-C3-C4 -59°; C2-C3-C5-C6 -57°; C3-C5-C6-S7 -53°; C5-C6-S7-C8 -60° | 0.08 |
| 3 | C1-C2-C3-C4 -174°; C2-C3-C5-C6 178°; C3-C5-C6-S7 58°; C5-C6-S7-C8 176° | 0.26 |
| 4 | C1-C2-C3-C4 68°; C2-C3-C5-C6 -54°; C3-C5-C6-S7 -56°; C5-C6-S7-C8 -63° | 0.35 |
| 5 | C1-C2-C3-C4 -174°; C2-C3-C5-C6 -179°; C3-C5-C6-S7 171°; C5-C6-S7-C8 69° | 0.50 |

## CC[C@H](C)N[N+](=O)[O-]

| conformer | shape | relative energy (kcal/mol) |
| --- | --- | --- |
| 1 | C1-C2-C3-C4 -173°; C2-C3-N5-N6 -171°; C3-N5-N6-O7 29° | 0.00 |
| 2 | C1-C2-C3-C4 -61°; C2-C3-N5-N6 -173°; C3-N5-N6-O7 -154° | 0.33 |
| 3 | C1-C2-C3-C4 61°; C2-C3-N5-N6 -61°; C3-N5-N6-O7 153° | 0.47 |
| 4 | C1-C2-C3-C4 -172°; C2-C3-N5-N6 -149°; C3-N5-N6-O7 159° | 0.67 |
| 5 | C1-C2-C3-C4 -179°; C2-C3-N5-N6 -83°; C3-N5-N6-O7 -29° | 0.67 |

## CC[C@H](C)OP(=O)(O)O

| conformer | shape | relative energy (kcal/mol) |
| --- | --- | --- |
| 1 | C1-C2-C3-C4 -177°; C2-C3-O5-P6 -144°; C3-O5-P6-O7 -49°; O5-P6-O8-H19 -157°; O5-P6-O9-H20 102° | 0.00 |
| 2 | C1-C2-C3-C4 58°; C2-C3-O5-P6 -136°; C3-O5-P6-O7 -51°; O5-P6-O8-H19 105°; O5-P6-O9-H20 -158° | 0.93 |
| 3 | C1-C2-C3-C4 -179°; C2-C3-O5-P6 -134°; C3-O5-P6-O7 178°; O5-P6-O8-H19 -171°; O5-P6-O9-H20 102° | 1.22 |
| 4 | C1-C2-C3-C4 -66°; C2-C3-O5-P6 -98°; C3-O5-P6-O7 50°; O5-P6-O8-H19 46°; O5-P6-O9-H20 152° | 1.48 |
| 5 | C1-C2-C3-C4 58°; C2-C3-O5-P6 -95°; C3-O5-P6-O7 51°; O5-P6-O8-H19 150°; O5-P6-O9-H20 47° | 1.68 |

## CC[C@H](C)OS(=O)(=O)O

| conformer | shape | relative energy (kcal/mol) |
| --- | --- | --- |
| 1 | C1-C2-C3-C4 -178°; C2-C3-O5-S6 -143°; C3-O5-S6-O7 -175°; O5-S6-O9-H19 83° | 0.00 |
| 2 | C1-C2-C3-C4 -178°; C2-C3-O5-S6 -127°; C3-O5-S6-O7 175°; O5-S6-O9-H19 -85° | 0.34 |
| 3 | C1-C2-C3-C4 -63°; C2-C3-O5-S6 -138°; C3-O5-S6-O7 -175°; O5-S6-O9-H19 83° | 0.70 |
| 4 | C1-C2-C3-C4 58°; C2-C3-O5-S6 -138°; C3-O5-S6-O7 -40°; O5-S6-O9-H19 83° | 0.89 |
| 5 | C1-C2-C3-C4 -178°; C2-C3-O5-S6 -136°; C3-O5-S6-O7 -66°; O5-S6-O9-H19 86° | 1.33 |

## CC[C@H](C)P(C)(C)=O

| conformer | shape | relative energy (kcal/mol) |
| --- | --- | --- |
| 1 | C1-C2-C3-C4 -63°; C2-C3-P5-C6 -173° | 0.00 |
| 2 | C1-C2-C3-C4 -66°; C2-C3-P5-C6 51° | 0.09 |
| 3 | C1-C2-C3-C4 -169°; C2-C3-P5-C6 170° | 0.68 |
| 4 | C1-C2-C3-C4 -174°; C2-C3-P5-C6 37° | 1.59 |
| 5 | C1-C2-C3-C4 -142°; C2-C3-P5-C6 64° | 1.66 |

## CCC[C@H](C)C(=O)OO

| conformer | shape | relative energy (kcal/mol) |
| --- | --- | --- |
| 1 | C1-C2-C3-C4 180°; C2-C3-C4-C5 -178°; C3-C4-C6-O7 58°; C4-C6-O8-O9 -180°; C6-O8-O9-H21 0°; hydrogen bond O9-H···O7 1.83 Å | 0.00 |
| 2 | C1-C2-C3-C4 -175°; C2-C3-C4-C5 -64°; C3-C4-C6-O7 75°; C4-C6-O8-O9 178°; C6-O8-O9-H21 1°; hydrogen bond O9-H···O7 1.84 Å | 0.92 |
| 3 | C1-C2-C3-C4 -177°; C2-C3-C4-C5 -65°; C3-C4-C6-O7 62°; C4-C6-O8-O9 180°; C6-O8-O9-H21 0°; hydrogen bond O9-H···O7 1.83 Å | 0.96 |
| 4 | C1-C2-C3-C4 -59°; C2-C3-C4-C5 -60°; C3-C4-C6-O7 76°; C4-C6-O8-O9 177°; C6-O8-O9-H21 1°; hydrogen bond O9-H···O7 1.83 Å | 1.17 |
| 5 | C1-C2-C3-C4 178°; C2-C3-C4-C5 67°; C3-C4-C6-O7 115°; C4-C6-O8-O9 178°; C6-O8-O9-H21 1°; hydrogen bond O9-H···O7 1.83 Å | 1.23 |